**Bond lengths and angles (calculated, isolated molecules, atoms numbered as in the SMILES, hydrogens last)**

CC(C)(C)[C@]1([C@H](Br)C(O)O)CC[C@H]1C(N)=O:

bond: length (Å)
C1-C2: 1.539
C2-C3: 1.533
C2-C4: 1.534
C2-C5: 1.565
C5-C6: 1.548
C6-Br7: 1.976
C6-C8: 1.546
C8-O9: 1.399
C8-O10: 1.381
C5-C11: 1.566
C11-C12: 1.541
C12-C13: 1.542
C13-C14: 1.504
C14-N15: 1.350
C14=O16: 1.225
C13-C5: 1.574

angle: value (degrees)
C1-C2-C3: 106.1
C1-C2-C4: 105.5
C1-C2-C5: 111.9
C3-C2-C4: 111.5
C3-C2-C5: 111.2
C4-C2-C5: 110.5
C2-C5-C6: 112.6
C2-C5-C11: 113.6
C2-C5-C13: 113.1
C6-C5-C11: 107.8
C6-C5-C13: 119.4
C11-C5-C13: 87.7
C5-C6-Br7: 110.7
C5-C6-C8: 125.1

CC(C)(C)[C@]1([C@@H](Br)C(O)O)CC[C@@H]1C(N)=O:

bond: length (Å)
C1-C2: 1.537
C2-C3: 1.531
C2-C4: 1.535
C2-C5: 1.565
C5-C6: 1.546
C6-Br7: 1.978
C6-C8: 1.526
C8-O9: 1.393
C8-O10: 1.402
C5-C11: 1.572
C11-C12: 1.536
C12-C13: 1.534
C13-C14: 1.520
C14-N15: 1.357
C14=O16: 1.220
C13-C5: 1.587

angle: value (degrees)
C1-C2-C3: 108.1
C1-C2-C4: 106.4
C1-C2-C5: 109.9
C3-C2-C4: 107.8
C3-C2-C5: 112.1
C4-C2-C5: 112.4
C2-C5-C6: 110.4
C2-C5-C11: 110.8
C2-C5-C13: 118.2
C6-C5-C11: 114.5
C6-C5-C13: 114.5
C11-C5-C13: 86.5
C5-C6-Br7: 113.8
C5-C6-C8: 117.6

CC(C)(C)C1(C(C)(C)C)CCCN1:

bond: length (Å)
C1-C2: 1.540
C2-C3: 1.532
C2-C4: 1.537
C2-C5: 1.588
C5-C6: 1.587
C6-C7: 1.530
C6-C8: 1.538
C6-C9: 1.536
C5-C10: 1.556
C10-C11: 1.530
C11-C12: 1.521
C12-N13: 1.459
N13-C5: 1.482

angle: value (degrees)
C1-C2-C3: 105.8
C1-C2-C4: 106.1
C1-C2-C5: 109.7
C3-C2-C4: 107.2
C3-C2-C5: 113.8
C4-C2-C5: 113.7
C2-C5-C6: 117.1
C2-C5-C10: 108.6
C2-C5-N13: 111.1
C6-C5-C10: 110.7
C6-C5-N13: 105.7
C10-C5-N13: 102.6
C5-C6-C7: 114.2
C5-C6-C8: 109.1